Acidities of COC(=O)c1c[nH]c(C(C)C)n1 (calculated, gas phase, 298.15 K, machine-learned potential, ±2 kJ/mol):

ion formed: atom | deprotonation enthalpy (kJ/mol)
- COC(=O)c1c[n-]c(C(C)C)n1: N | 1413.2